# Calculated conformers (gas phase, atoms numbered as in the SMILES, hydrogens last, ±0.1 kcal/mol)

## CCO[C@@]1(CCO)CCC[C@H]1C(=O)Nc1nccnc1C(N)=O

{"conformer": "1", "shape": "C1-C2-O3-C4 -163°; C2-O3-C4-C5 -52°; O3-C4-C5-C6 -156°; C4-C5-C6-O7 -63°; C5-C6-O7-H33 179°; hydrogen bond N14-H···O3 1.94 Å; hydrogen bond N14-H···O23 2.03 Å", "energy_above_the_lowest_kcal_per_mol": 0.00}
{"conformer": "2", "shape": "C1-C2-O3-C4 178°; C2-O3-C4-C5 70°; O3-C4-C5-C6 57°; C4-C5-C6-O7 -64°; C5-C6-O7-H33 50°; hydrogen bond O7-H···O3 1.99 Å; hydrogen bond N14-H···O23 1.84 Å", "energy_above_the_lowest_kcal_per_mol": 1.29}
{"conformer": "3", "shape": "C1-C2-O3-C4 169°; C2-O3-C4-C5 -167°; O3-C4-C5-C6 -46°; C4-C5-C6-O7 77°; C5-C6-O7-H33 -52°; hydrogen bond O7-H···O3 1.97 Å; hydrogen bond N14-H···O23 1.82 Å", "energy_above_the_lowest_kcal_per_mol": 1.29}
{"conformer": "4", "shape": "C1-C2-O3-C4 173°; C2-O3-C4-C5 -64°; O3-C4-C5-C6 -48°; C4-C5-C6-O7 177°; C5-C6-O7-H33 -65°; hydrogen bond N14-H···O23 1.86 Å", "energy_above_the_lowest_kcal_per_mol": 1.30}
{"conformer": "5", "shape": "C1-C2-O3-C4 -170°; C2-O3-C4-C5 55°; O3-C4-C5-C6 54°; C4-C5-C6-O7 178°; C5-C6-O7-H33 178°; hydrogen bond N14-H···O23 1.84 Å", "energy_above_the_lowest_kcal_per_mol": 2.54}

## CS[C@@H](C=O)/C=C/B(O)O

{"conformer": "1", "shape": "C1-S2-C3-C4 68°; S2-C3-C4-O5 -102°; S2-C3-C6-C7 117°; C6-C7-B8-O9 -2°; C7-B8-O9-H18 180°", "energy_above_the_lowest_kcal_per_mol": 0.00}
{"conformer": "2", "shape": "C1-S2-C3-C4 -70°; S2-C3-C4-O5 103°; S2-C3-C6-C7 100°; C6-C7-B8-O9 -14°; C7-B8-O9-H18 -4°", "energy_above_the_lowest_kcal_per_mol": 0.27}
{"conformer": "3", "shape": "C1-S2-C3-C4 -70°; S2-C3-C4-O5 102°; S2-C3-C6-C7 103°; C6-C7-B8-O9 3°; C7-B8-O9-H18 -179°", "energy_above_the_lowest_kcal_per_mol": 0.28}

## CS[C@@H](C=O)/C=C\B(O)O

{"conformer": "1", "shape": "C1-S2-C3-C4 173°; S2-C3-C4-O5 -153°; S2-C3-C6-C7 148°; C6-C7-B8-O9 -145°; C7-B8-O9-H18 -178°; hydrogen bond O10-H···O5 1.89 Å", "energy_above_the_lowest_kcal_per_mol": 0.00}
{"conformer": "2", "shape": "C1-S2-C3-C4 69°; S2-C3-C4-O5 -101°; S2-C3-C6-C7 107°; C6-C7-B8-O9 -178°; C7-B8-O9-H18 0°", "energy_above_the_lowest_kcal_per_mol": 0.85}
{"conformer": "3", "shape": "C1-S2-C3-C4 162°; S2-C3-C4-O5 117°; S2-C3-C6-C7 108°; C6-C7-B8-O9 177°; C7-B8-O9-H18 -1°", "energy_above_the_lowest_kcal_per_mol": 0.86}

## NS(=O)(=O)c1cccc(CNC2CCCCC2)c1

{"conformer": "1", "shape": "H19-N1-S2-O3 121°; N1-S2-C5-C6 -104°; C8-C9-C10-N11 -153°; C9-C10-N11-C12 92°; C10-N11-C12-C13 169°; N11 on C12 equatorial", "energy_above_the_lowest_kcal_per_mol": 0.00}
{"conformer": "2", "shape": "H19-N1-S2-O3 2°; N1-S2-C5-C6 -90°; C8-C9-C10-N11 54°; C9-C10-N11-C12 173°; C10-N11-C12-C13 -174°", "energy_above_the_lowest_kcal_per_mol": 5.56}
{"conformer": "3", "shape": "H19-N1-S2-O3 8°; N1-S2-C5-C6 97°; C8-C9-C10-N11 50°; C9-C10-N11-C12 69°; C10-N11-C12-C13 -170°", "energy_above_the_lowest_kcal_per_mol": 5.68}
{"conformer": "4", "shape": "H19-N1-S2-O3 -136°; N1-S2-C5-C6 -94°; C8-C9-C10-N11 50°; C9-C10-N11-C12 68°; C10-N11-C12-C13 179°", "energy_above_the_lowest_kcal_per_mol": 5.91}
{"conformer": "5", "shape": "H19-N1-S2-O3 6°; N1-S2-C5-C6 97°; C8-C9-C10-N11 -43°; C9-C10-N11-C12 -90°; C10-N11-C12-C13 66°", "energy_above_the_lowest_kcal_per_mol": 6.03}

## ClCC[C@@H](Cl)C1CCC1

{"conformer": "1", "shape": "Cl1-C2-C3-C4 64°; C2-C3-C4-Cl5 63°; C3-C4-C6-C7 69°", "energy_above_the_lowest_kcal_per_mol": 0.00}
{"conformer": "2", "shape": "Cl1-C2-C3-C4 64°; C2-C3-C4-Cl5 63°; C3-C4-C6-C7 -173°", "energy_above_the_lowest_kcal_per_mol": 0.67}
{"conformer": "3", "shape": "Cl1-C2-C3-C4 176°; C2-C3-C4-Cl5 62°; C3-C4-C6-C7 -65°", "energy_above_the_lowest_kcal_per_mol": 1.57}
{"conformer": "4", "shape": "Cl1-C2-C3-C4 -63°; C2-C3-C4-Cl5 174°; C3-C4-C6-C7 -179°", "energy_above_the_lowest_kcal_per_mol": 1.64}
{"conformer": "5", "shape": "Cl1-C2-C3-C4 180°; C2-C3-C4-Cl5 -65°; C3-C4-C6-C7 167°", "energy_above_the_lowest_kcal_per_mol": 1.65}

## C[C@@H](N1OCC[C@@H](CN)[C@@H]2CCO[C@H]21)[C@@]12CNO[C@@H]1SCSC2

{"conformer": "1", "shape": "C1-C2-N3-O4 59°; C6-C7-C8-N9 72°; C7-C8-N9-H35 173°; C1-C2-C15-C16 -50°", "energy_above_the_lowest_kcal_per_mol": 0.00}
{"conformer": "2", "shape": "C1-C2-N3-O4 48°; C6-C7-C8-N9 -56°; C7-C8-N9-H35 -58°; C1-C2-C15-C16 74°", "energy_above_the_lowest_kcal_per_mol": 0.04}
{"conformer": "3", "shape": "C1-C2-N3-O4 46°; C6-C7-C8-N9 -54°; C7-C8-N9-H35 178°; C1-C2-C15-C16 72°", "energy_above_the_lowest_kcal_per_mol": 0.09}
{"conformer": "4", "shape": "C1-C2-N3-O4 40°; C6-C7-C8-N9 -159°; C7-C8-N9-H35 67°; C1-C2-C15-C16 69°", "energy_above_the_lowest_kcal_per_mol": 0.50}
{"conformer": "5", "shape": "C1-C2-N3-O4 59°; C6-C7-C8-N9 69°; C7-C8-N9-H35 -63°; C1-C2-C15-C16 -50°", "energy_above_the_lowest_kcal_per_mol": 0.62}